# Reaction enthalpies from bond strengths, computed (gas phase, 298.15 K, bond dissociation enthalpies in kJ/mol, from a machine-learned potential, ±2 kJ/mol)

COCC(C)(C)C#N + C -> CC + CC(C)(C#N)CO: ΔH -31.5 kJ/mol
  broken: C-O in COCC(C)(C)C#N 350.5, C-H in C 438.0
  formed: C-C in CC 376.5, O-H in CC(C)(C#N)CO 443.5

FC(F)(F)COCS + N -> NC(F)(F)F + COCS: ΔH 3.9 kJ/mol
  broken: C-C in FC(F)(F)COCS 398.4, N-H in N 448.6
  formed: C-N in NC(F)(F)F 436.3, C-H in COCS 406.8

C=CCC(F)CO + F -> C=CCC(F)F + CO: ΔH 33.6 kJ/mol
  broken: C-C in C=CCC(F)CO 374.1, F-H in F 570.3
  formed: C-F in C=CCC(F)F 509.2, C-H in CO 401.6